# Enthalpies of homolysis, computed (gas phase, 298.15 K, some bonds left out, ±2 kJ/mol)

## COC(=O)CC(N)(C#N)Cc1ccccc1

bond,radicals formed,enthalpy of homolysis (kJ/mol)
C-C,COC(=O)C[C](N)C#N + benzyl radical ([CH2]c1ccccc1),259.2
C-C,[CH2]C(=O)OC + N#C[C](N)Cc1ccccc1,294.0
C-N,COC(=O)C[C](C#N)Cc1ccccc1 + amino radical ([NH2]),328.3
C-O,methyl radical ([CH3]) + N#CC(N)(CC([O])=O)Cc1ccccc1,374.4
C-H,COC(=O)CC(N)(C#N)[CH]c1ccccc1 + hydrogen atom ([H]),382.9
C-C,CO[C]=O + [CH2]C(N)(C#N)Cc1ccccc1,395.9
C-H,COC(=O)[CH]C(N)(C#N)Cc1ccccc1 + hydrogen atom ([H]),408.3
C-H,[CH2]OC(=O)CC(N)(C#N)Cc1ccccc1 + hydrogen atom ([H]),420.7
C-O,methoxy radical (C[O]) + N#CC(N)(C[C]=O)Cc1ccccc1,425.4
N-H,COC(=O)CC([NH])(C#N)Cc1ccccc1 + hydrogen atom ([H]),433.8
C-C,[CH2]C(N)(C#N)CC(=O)OC + phenyl radical ([c]1ccccc1),440.2
C-C,COC(=O)C[C](N)Cc1ccccc1 + [C]#N,460.9
C-H,COC(=O)CC(N)(C#N)Cc1c[c]ccc1 + hydrogen atom ([H]),468.8
C-H,COC(=O)CC(N)(C#N)Cc1[c]cccc1 + hydrogen atom ([H]),470.4
C-H,COC(=O)CC(N)(C#N)Cc1cc[c]cc1 + hydrogen atom ([H]),472.6

## CSc1csc(F)n1

bond,radicals formed,enthalpy of homolysis (kJ/mol)
C-S,methyl radical ([CH3]) + Fc1nc([S])cs1,279.7
C-S,C[S] + Fc1n[c]cs1,370.2
C-H,[CH2]Sc1csc(F)n1 + hydrogen atom ([H]),396.7
C-H,CSc1[c]sc(F)n1 + hydrogen atom ([H]),500.5
C-F,CSc1cs[c]n1 + fluorine atom ([F]),512.1

## Cc1ccc([N+](=O)[O-])nn1

bond,radicals formed,enthalpy of homolysis (kJ/mol)
C-N,Cc1cc[c]nn1 + O=[N+][O-],272.9
C-H,[CH2]c1ccc([N+](=O)[O-])nn1 + hydrogen atom ([H]),384.1
C-C,methyl radical ([CH3]) + O=[N+]([O-])c1cc[c]nn1,435.3
C-H,Cc1[c]cc([N+](=O)[O-])nn1 + hydrogen atom ([H]),468.5
C-H,Cc1c[c]c([N+](=O)[O-])nn1 + hydrogen atom ([H]),475.8

## NC=COP(=O)(O)O

bond,radicals formed,enthalpy of homolysis (kJ/mol)
O-P,NC=C[O] + O=[P](O)O,320.9
N-H,[NH]C=COP(=O)(O)O + hydrogen atom ([H]),346.8
O-H,NC=COP([O])(=O)O + hydrogen atom ([H]),354.4
C-N,amino radical ([NH2]) + [CH]=COP(=O)(O)O,447.1
C-H,N[C]=COP(=O)(O)O + hydrogen atom ([H]),448.0
C-O,[CH]=CN + [O]P(=O)(O)O,449.1
C-H,NC=[C]OP(=O)(O)O + hydrogen atom ([H]),478.7
O-P,NC=CO[P](=O)O + hydroxyl radical ([OH]),523.0

## O=C1C(c2cccs2)CCC1C(F)(F)F

bond,radicals formed,enthalpy of homolysis (kJ/mol)
C-H,O=C1[C](c2cccs2)CCC1C(F)(F)F + hydrogen atom ([H]),313.0
C-C,O=C1[CH]CCC1c1cccs1 + F[C](F)F,372.4
C-H,O=C1[C](C(F)(F)F)CCC1c1cccs1 + hydrogen atom ([H]),393.1
C-C,O=C1[CH]CCC1C(F)(F)F + [c]1cccs1,409.7
C-H,O=C1C(c2cccs2)[CH]CC1C(F)(F)F + hydrogen atom ([H]),413.6
C-H,O=C1C(c2cccs2)C[CH]C1C(F)(F)F + hydrogen atom ([H]),415.3
C-H,O=C1C(c2c[c]cs2)CCC1C(F)(F)F + hydrogen atom ([H]),484.0
C-H,O=C1C(c2[c]ccs2)CCC1C(F)(F)F + hydrogen atom ([H]),484.1
C-H,O=C1C(c2cc[c]s2)CCC1C(F)(F)F + hydrogen atom ([H]),492.8
C-F,O=C1C([C](F)F)CCC1c1cccs1 + fluorine atom ([F]),528.5

## CC(C)(CC(F)F)N1c2nc(F)c(S)cc2CC1C(F)(F)F

bond,radicals formed,enthalpy of homolysis (kJ/mol)
C-N,C[C](C)CC(F)F + Fc1nc2c(cc1S)CC(C(F)(F)F)[N]2,284.0
S-H,CC(C)(CC(F)F)N1c2nc(F)c([S])cc2CC1C(F)(F)F + hydrogen atom ([H]),322.0
C-C,methyl radical ([CH3]) + C[C](CC(F)F)N1c2nc(F)c(S)cc2CC1C(F)(F)F,332.4
C-C,C[C](C)N1c2nc(F)c(S)cc2CC1C(F)(F)F + [CH2]C(F)F,346.4
C-H,CC(C)(CC(F)F)N1c2nc(F)c(S)cc2[CH]C1C(F)(F)F + hydrogen atom ([H]),358.7
C-C,CC(C)(CC(F)F)N1[CH]Cc2cc(S)c(F)nc21 + F[C](F)F,363.8
C-S,CC(C)(CC(F)F)N1c2nc(F)[c]cc2CC1C(F)(F)F + sulfanyl radical ([SH]),376.4
C-C,[CH2]C(C)(C)N1c2nc(F)c(S)cc2CC1C(F)(F)F + F[CH]F,401.1
C-H,CC(C)(CC(F)F)N1[C](C(F)(F)F)Cc2cc(S)c(F)nc21 + hydrogen atom ([H]),402.1
C-H,CC(C)([CH]C(F)F)N1c2nc(F)c(S)cc2CC1C(F)(F)F + hydrogen atom ([H]),420.7
C-H,CC(C)(C[C](F)F)N1c2nc(F)c(S)cc2CC1C(F)(F)F + hydrogen atom ([H]),420.7
C-H,[CH2]C(C)(CC(F)F)N1c2nc(F)c(S)cc2CC1C(F)(F)F + hydrogen atom ([H]),429.9
C-H,CC(C)(CC(F)F)N1c2nc(F)c(S)[c]c2CC1C(F)(F)F + hydrogen atom ([H]),474.8
C-F,CC(C)(C[CH]F)N1c2nc(F)c(S)cc2CC1C(F)(F)F + fluorine atom ([F]),502.3
C-F,CC(C)(CC(F)F)N1c2n[c]c(S)cc2CC1C(F)(F)F + fluorine atom ([F]),530.6
C-F,CC(C)(CC(F)F)N1c2nc(F)c(S)cc2CC1[C](F)F + fluorine atom ([F]),531.5

## C#CCOOC

bond,radicals formed,enthalpy of homolysis (kJ/mol)
O-O,C#CC[O] + methoxy radical (C[O]),164.6
C-O,C#C[CH2] + CO[O],229.7
C-O,C#CCO[O] + methyl radical ([CH3]),286.1
C-H,[C]#CCOOC + hydrogen atom ([H]),557.5

## CN(C)COC(=O)c1cccc(S)c1

bond,radicals formed,enthalpy of homolysis (kJ/mol)
S-H,CN(C)COC(=O)c1cccc([S])c1 + hydrogen atom ([H]),337.8
C-N,methyl radical ([CH3]) + C[N]COC(=O)c1cccc(S)c1,343.7
C-N,C[N]C + [CH2]OC(=O)c1cccc(S)c1,350.4
C-O,[CH2]N(C)C + [O]C(=O)c1cccc(S)c1,359.8
C-S,CN(C)COC(=O)c1c[c]ccc1 + sulfanyl radical ([SH]),366.9
C-H,[CH2]N(C)COC(=O)c1cccc(S)c1 + hydrogen atom ([H]),392.6
C-H,CN(C)[CH]OC(=O)c1cccc(S)c1 + hydrogen atom ([H]),402.0
C-O,CN(C)C[O] + O=[C]c1cccc(S)c1,420.6
C-C,CN(C)CO[C]=O + Sc1c[c]ccc1,441.9
C-H,CN(C)COC(=O)c1c[c]cc(S)c1 + hydrogen atom ([H]),472.4
C-H,CN(C)COC(=O)c1cc[c]c(S)c1 + hydrogen atom ([H]),472.5
C-H,CN(C)COC(=O)c1[c]c(S)ccc1 + hydrogen atom ([H]),476.0
C-H,CN(C)COC(=O)c1[c]ccc(S)c1 + hydrogen atom ([H]),478.2